Conformers (computed, gas phase, atoms numbered as in the SMILES, hydrogens last, machine-learned potential, ±0.004 eV)

**C[C@@]1(CCCc2nnon2)S[C@@H]1C=O**

conformer: shape | relative energy (eV)
1: C1-C2-C3-C4 63°; C2-C3-C4-C5 175°; C3-C4-C5-C6 63°; C4-C5-C6-N7 60°; S11-C12-C13-O14 140° | 0.000
2: C1-C2-C3-C4 59°; C2-C3-C4-C5 174°; C3-C4-C5-C6 -69°; C4-C5-C6-N7 -74°; S11-C12-C13-O14 142° | 0.009
3: C1-C2-C3-C4 -65°; C2-C3-C4-C5 -171°; C3-C4-C5-C6 69°; C4-C5-C6-N7 69°; S11-C12-C13-O14 139° | 0.012
4: C1-C2-C3-C4 -67°; C2-C3-C4-C5 -178°; C3-C4-C5-C6 -177°; C4-C5-C6-N7 66°; S11-C12-C13-O14 140° | 0.015
5: C1-C2-C3-C4 -56°; C2-C3-C4-C5 -66°; C3-C4-C5-C6 82°; C4-C5-C6-N7 63°; S11-C12-C13-O14 -73° | 0.073

**C[C@@]1(CCCc2nnon2)S[C@H]1C=O**

1: C1-C2-C3-C4 65°; C2-C3-C4-C5 174°; C3-C4-C5-C6 64°; C4-C5-C6-N7 62°; S11-C12-C13-O14 -141° | 0.000
2: C1-C2-C3-C4 62°; C2-C3-C4-C5 173°; C3-C4-C5-C6 -67°; C4-C5-C6-N7 -65°; S11-C12-C13-O14 -142° | 0.013
3: C1-C2-C3-C4 -64°; C2-C3-C4-C5 -177°; C3-C4-C5-C6 -65°; C4-C5-C6-N7 -62°; S11-C12-C13-O14 -142° | 0.013
4: C1-C2-C3-C4 62°; C2-C3-C4-C5 175°; C3-C4-C5-C6 180°; C4-C5-C6-N7 63°; S11-C12-C13-O14 -142° | 0.019
5: C1-C2-C3-C4 -56°; C2-C3-C4-C5 -65°; C3-C4-C5-C6 -69°; C4-C5-C6-N7 79°; S11-C12-C13-O14 -152° | 0.024

**CS(=O)(=O)[C@H]1C[C@@](C)(CCO)C1**

1: C1-S2-C5-C6 -169°; C6-C7-C9-C10 41°; C7-C9-C10-O11 66°; C9-C10-O11-H26 -97°; hydrogen bond O11-H···O3 1.93 Å | 0.000
2: C1-S2-C5-C6 -171°; C6-C7-C9-C10 62°; C7-C9-C10-O11 -67°; C9-C10-O11-H26 96°; hydrogen bond O11-H···O4 1.94 Å | 0.018
3: C1-S2-C5-C6 -169°; C6-C7-C9-C10 179°; C7-C9-C10-O11 -55°; C9-C10-O11-H26 -176° | 0.087
4: C1-S2-C5-C6 -171°; C6-C7-C9-C10 178°; C7-C9-C10-O11 -55°; C9-C10-O11-H26 -66° | 0.098
5: C1-S2-C5-C6 -171°; C6-C7-C9-C10 -77°; C7-C9-C10-O11 55°; C9-C10-O11-H26 175° | 0.103

**CS(=O)(=O)[C@H]1C[C@](C)(CCO)C1**

1: C1-S2-C5-C6 -169°; C6-C7-C9-C10 -179°; C7-C9-C10-O11 60°; C9-C10-O11-H26 179° | 0.000
2: C1-S2-C5-C6 68°; C6-C7-C9-C10 -55°; C7-C9-C10-O11 69°; C9-C10-O11-H26 170° | 0.009
3: C1-S2-C5-C6 -172°; C6-C7-C9-C10 -173°; C7-C9-C10-O11 169°; C9-C10-O11-H26 175° | 0.024
4: C1-S2-C5-C6 70°; C6-C7-C9-C10 -45°; C7-C9-C10-O11 -69°; C9-C10-O11-H26 -170° | 0.039
5: C1-S2-C5-C6 68°; C6-C7-C9-C10 -169°; C7-C9-C10-O11 -80°; C9-C10-O11-H26 -178° | 0.046

**C[C@@]1(CCO)CC[C@@H]([Si](C)(C)C)CC[C@@H]2[C@@H](Cl)SC[C@@H]21**

1: C1-C2-C3-C4 -66°; C2-C3-C4-O5 173°; C3-C4-O5-H28 177°; C7-C8-Si9-C10 -53° | 0.000
2: C1-C2-C3-C4 -72°; C2-C3-C4-O5 65°; C3-C4-O5-H28 180°; C7-C8-Si9-C10 68° | 0.020
3: C1-C2-C3-C4 39°; C2-C3-C4-O5 60°; C3-C4-O5-H28 176°; C7-C8-Si9-C10 67° | 0.032
4: C1-C2-C3-C4 60°; C2-C3-C4-O5 78°; C3-C4-O5-H28 174°; C7-C8-Si9-C10 -58° | 0.056

**C[C@@]1(CCO)CC[C@@H]([Si](C)(C)C)CC[C@@H]2[C@H](Cl)SC[C@@H]21**

1: C1-C2-C3-C4 -72°; C2-C3-C4-O5 63°; C3-C4-O5-H28 173°; C7-C8-Si9-C10 -168° | 0.000
2: C1-C2-C3-C4 47°; C2-C3-C4-O5 175°; C3-C4-O5-H28 -59°; C7-C8-Si9-C10 -50° | 0.005
3: C1-C2-C3-C4 49°; C2-C3-C4-O5 -85°; C3-C4-O5-H28 -178°; C7-C8-Si9-C10 54° | 0.009
4: C1-C2-C3-C4 47°; C2-C3-C4-O5 69°; C3-C4-O5-H28 64°; C7-C8-Si9-C10 53° | 0.019